Calculated positions (Å), relaxed molecules. Atoms in the order of the SMILES, hydrogens last

# [SiH3]c1ccnc(Cl)n1

atom x y z
Si1 -0.263 -2.245 0.188
C2 -0.045 -0.379 0.070
C3 -0.005 0.334 -1.124
C4 0.167 1.710 -1.041
N5 0.289 2.347 0.123
C6 0.233 1.569 1.198
Cl7 0.388 2.376 2.712
N8 0.077 0.257 1.254
H9 0.921 -2.824 0.844
H10 -0.397 -2.776 -1.182
H11 -1.474 -2.538 0.969
H12 -0.100 -0.159 -2.080
H13 0.210 2.329 -1.928

Aromatic bonds: C2:C3, C2:N8, C3:C4, C4:N5, N5:C6, C6:N8

# CC(=O)O[C@@H](C#N)CC#N

atom x y z
C1 1.699 -2.081 -0.037
C2 1.384 -0.633 -0.214
O3 2.158 0.260 -0.416
O4 0.035 -0.422 -0.117
C5 -0.367 0.933 -0.261
C6 -0.446 1.296 -1.685
N7 -0.556 1.580 -2.800
C8 -1.744 1.057 0.385
C9 -1.668 0.763 1.814
N10 -1.587 0.531 2.943
H11 1.215 -2.654 -0.825
H12 1.304 -2.427 0.917
H13 2.772 -2.222 -0.076
H14 0.358 1.587 0.222
H15 -2.435 0.365 -0.092
H16 -2.121 2.069 0.243

Double bond: C2=O3
Triple bonds: C6#N7, C9#N10

# CO/C=C/C1CC1

atom x y z
C1 0.768 -0.193 2.851
O2 1.553 0.364 1.816
C3 0.932 0.509 0.621
C4 -0.325 0.180 0.307
C5 -0.881 0.382 -1.053
C6 -1.009 -0.790 -1.993
C7 -0.010 0.299 -2.273
H8 1.408 -0.246 3.726
H9 0.426 -1.194 2.583
H10 -0.098 0.436 3.064
H11 1.602 0.947 -0.104
H12 -0.987 -0.244 1.049
H13 -1.693 1.096 -1.114
H14 -1.887 -0.850 -2.617
H15 -0.621 -1.736 -1.646
H16 -0.214 0.980 -3.085
H17 1.033 0.058 -2.135

Double bond: C3=C4

# OB(O)/C=C/C=C\C=C\Cl

atom x y z
O1 1.477 2.144 -1.682
B2 2.399 1.448 -0.949
O3 3.745 1.687 -0.991
C4 1.896 0.319 -0.012
C5 0.591 0.004 0.107
C6 0.099 -1.048 0.971
C7 -1.193 -1.421 1.109
C8 -2.321 -0.837 0.416
C9 -3.565 -1.289 0.608
Cl10 -4.930 -0.625 -0.200
H11 1.835 2.833 -2.242
H12 4.019 2.391 -1.579
H13 2.615 -0.244 0.575
H14 -0.126 0.567 -0.478
H15 0.846 -1.577 1.550
H16 -1.419 -2.234 1.790
H17 -2.162 -0.020 -0.275
H18 -3.805 -2.102 1.279

Double bonds: C4=C5, C6=C7, C8=C9

# C=C/C(O)=C/C(=O)CS(C)(=O)=O

atom x y z
C1 -2.888 -1.875 2.641
C2 -2.217 -1.792 1.489
C3 -0.974 -1.040 1.356
O4 -0.547 -0.428 2.449
C5 -0.296 -0.975 0.168
C6 0.914 -0.219 0.063
O7 1.401 0.416 1.014
C8 1.626 -0.166 -1.267
S9 1.024 1.159 -2.306
C10 1.377 2.618 -1.382
O11 1.834 1.162 -3.486
O12 -0.399 1.017 -2.407
H13 -2.524 -1.381 3.529
H14 -3.806 -2.438 2.707
H15 -2.572 -2.281 0.593
H16 0.287 0.040 2.193
H17 -0.696 -1.474 -0.700
H18 2.691 -0.006 -1.119
H19 1.455 -1.057 -1.870
H20 1.003 3.438 -1.990
H21 2.451 2.701 -1.245
H22 0.860 2.578 -0.428

Double bonds: C1=C2, C3=C5, C6=O7, S9=O11, S9=O12

# O=CC/C=N/O

atom x y z
O1 0.251 2.335 -0.238
C2 -0.296 1.593 -1.014
C3 -0.570 0.137 -0.746
C4 -0.053 -0.328 0.571
N5 0.700 -1.353 0.596
O6 1.074 -1.659 1.910
H7 -0.645 1.960 -1.995
H8 -1.655 0.000 -0.809
H9 -0.138 -0.460 -1.551
H10 -0.313 0.200 1.483
H11 1.642 -2.424 1.793

Double bonds: O1=C2, C4=N5

# C=C[C@@H](N)OC(=O)Cc1ccc(C(F)(F)F)cc1

atom x y z
C1 -2.403 0.365 2.994
C2 -1.661 -0.674 3.366
C3 -1.000 -1.651 2.445
N4 -1.390 -2.979 2.765
O5 -1.332 -1.244 1.078
C6 -0.601 -1.828 0.122
O7 0.234 -2.676 0.325
C8 -0.911 -1.254 -1.241
C9 0.046 -0.121 -1.522
C10 1.330 -0.392 -1.993
C11 2.233 0.637 -2.212
C12 1.852 1.952 -1.959
C13 2.846 3.059 -2.144
F14 3.701 2.802 -3.139
F15 2.254 4.226 -2.417
F16 3.584 3.247 -1.039
C17 0.577 2.235 -1.486
C18 -0.320 1.198 -1.268
H19 -2.849 1.011 3.735
H20 -2.579 0.589 1.952
H21 -1.493 -0.889 4.413
H22 0.084 -1.588 2.523
H23 -0.912 -3.649 2.181
H24 -2.391 -3.104 2.700
H25 -1.938 -0.899 -1.263
H26 -0.783 -2.049 -1.971
H27 1.623 -1.417 -2.179
H28 3.225 0.425 -2.580
H29 0.287 3.258 -1.292
H30 -1.313 1.414 -0.896

Double bonds: C1=C2, C6=O7
Aromatic bonds: C9:C10, C9:C18, C10:C11, C11:C12, C12:C17, C17:C18

# C#C[C@@H]1O[C@@H]1CCl

atom x y z
C1 0.685 2.449 0.130
C2 -0.118 1.551 0.161
C3 -1.084 0.482 0.171
O4 -1.050 -0.416 1.294
C5 -0.674 -0.919 0.017
C6 0.768 -1.291 -0.119
Cl7 1.164 -1.485 -1.846
H8 1.394 3.239 0.106
H9 -2.084 0.754 -0.140
H10 -1.382 -1.607 -0.431
H11 0.972 -2.240 0.370
H12 1.409 -0.516 0.289

Triple bond: C1#C2